Enthalpies of isomers (computed, isolated molecules, 298.15 K)

**C11H13O3P (±0.03 eV)**

isomer,enthalpy above the lowest of these (eV)
CP(C)C(=O)CC(=O)Oc1ccccc1,0.000
COc1ccc(C(=O)C(=O)P(C)C)cc1,0.707

**C12H14O2 (±0.03 eV)**

isomer,enthalpy above the lowest of these (eV)
C=CCCc1cccc(OC(C)=O)c1,0.519
CC(=O)CCc1cccc(C(C)=O)c1,0.000
C=CCc1cccc(COC(C)=O)c1,0.471
C=Cc1cccc(CCC(=O)OC)c1,0.420
C=CCCc1cccc(C(=O)OC)c1,0.512
C=C(C)Cc1cccc(OC(C)=O)c1,0.360

**C12H22N6O2 (±0.013 eV)**

isomer,enthalpy above the lowest of these (eV)
C[C@@](N)(Oc1nn[nH]n1)[C@H](O)[C@@H]1CC[C@H]2NCC[C@@H]2C1,0.000
C[C@@](N)(Oc1nn[nH]n1)[C@@H](O)[C@H]1CC[C@@H]2NCC[C@@H]2C1,0.059
C[C@@](N)(Oc1nn[nH]n1)[C@@H](O)[C@@H]1CC[C@H]2NCC[C@H]2C1,0.047
C[C@@](N)(Oc1nn[nH]n1)[C@H](O)[C@@H]1CC[C@@H]2NCC[C@H]2C1,0.246